Isomers (computed, isolated molecules, 298.15 K, ±0.3 kcal/mol)

C17H21NOS

isomer: relative enthalpy (kcal/mol)
C#C[C@]1(C#C[C@H]2CCC[C@H]2SC(N)=O)C[C@H]2[C@H](C)[C@H]2C1: 1.6
C#C[C@]1(C#C[C@H]2CCC[C@@H]2SC(N)=O)C[C@H]2[C@H](C)[C@H]2C1: 0.0

C9H20N2OSi

C[Si](C)(C)[C@H]1C[C@H](C=O)C[C@H]1NN: 2.2
C[Si](C)(C)[C@H]1C[C@@H](C=O)C[C@@H]1NN: 0.9
C[Si](C)(C)[C@H]1C[C@H](C=O)C[C@@H]1NN: 0.6
C[Si](C)(C)[C@H]1C[C@@H](C=O)C[C@H]1NN: 0.0

C13H22N2S3Si

C[Si](C)(C)[C@H]1C[C@H]2C[C@@H](Sc3cncs3)CS[C@@H]2N1: 1.7
C[Si](C)(C)[C@H]1C[C@@H]2C[C@H](Sc3cncs3)CS[C@H]2N1: 1.5
C[Si](C)(C)[C@H]1C[C@H]2C[C@H](Sc3cncs3)CS[C@H]2N1: 0.8
C[Si](C)(C)[C@H]1C[C@@H]2C[C@H](Sc3cncs3)CS[C@@H]2N1: 0.0

C3H4F3NO2

C/C(=N/O)OC(F)(F)F: 1.2
C/C(=N\O)OC(F)(F)F: 0.0